Reaction energies (computed, isolated molecules, 298.15 K, ±0.6 kcal/mol):

reaction,type,heat of reaction (kcal/mol),ΔG (kcal/mol),log10 K
CN(C)N1CCC(CN)C1 + ClCl (chlorine) = CN(C)N1CCC(Cl)(CN)C1 + Cl (hydrogen chloride),chlorination of a saturated carbon,-33.7,-32.9,24.1
CN(C)N1CCC(CN)C1 + ClCl (chlorine) = CN(C)N1CCC(CN)C1Cl + Cl (hydrogen chloride),chlorination of a saturated carbon,-37.2,-37.1,27.2
CN(C)N1CCC(CO)C1 + ClCl (chlorine) = CN(C)N1CCC(C(O)Cl)C1 + Cl (hydrogen chloride),chlorination of a saturated carbon,-32.8,-32.6,23.9
CN(C)N1CCC(CO)C1 + C (methane) = CC1CCN(N(C)C)C1 + CO (methanol),exchange of groups with methane,8.4,5.5,-4.1
CN(C)N1CCC(N)C1 + ClCl (chlorine) = CN(C)N1CCC(N)(Cl)C1 + Cl (hydrogen chloride),chlorination of a saturated carbon,-35.4,-34.4,25.2
CN(C)N1CCC(N)C1 + ClCl (chlorine) = CN(C)N1CC(N)CC1Cl + Cl (hydrogen chloride),chlorination of a saturated carbon,-35.2,-34.9,25.6
CN(C)N1CCC(O)C1 + ClCl (chlorine) = CN(C)N1CCC(O)C1Cl + Cl (hydrogen chloride),chlorination of a saturated carbon,-35.9,-35.8,26.2
CN(C)N1CCC(O)C1 = CN(C)N1CCC(=O)C1 + [H][H] (hydrogen),loss of hydrogen from the alcohol,14.0,5.1,-3.7
CN(C)N1CCC([N+](=O)[O-])C1 + ClCl (chlorine) = CN(CCl)N1CCC([N+](=O)[O-])C1 + Cl (hydrogen chloride),chlorination of a saturated carbon,-34.0,-33.4,24.5
CN(C)N1CCC([N+](=O)[O-])C1 + 3 [H][H] (hydrogen) = CN(C)N1CCC(N)C1 + 2 O (water),reduction of the nitro group with hydrogen,-102.8,-99.7,73.1
CN1CCC(Br)C1 + Cl (hydrogen chloride) = CN1CCC(Cl)C1 + Br (hydrogen bromide),exchange of bromine for chlorine,1.8,1.7,-1.3
CN1CCC(Br)C1 = CN1CC=CC1 + Br (hydrogen bromide),loss of hydrogen bromide,17.4,6.8,-5.0